**Bond dissociation enthalpies, computed (isolated molecules, 298.15 K, ±0.5 kcal/mol)**

C=Cc1cnccc1C(C)(C)C

bond  radicals formed                               bond dissociation enthalpy (kcal/mol)
C-H   [CH]=Cc1cnccc1C(C)(C)C + hydrogen atom, [H]   111.5
C-H   C=Cc1cnc[c]c1C(C)(C)C + hydrogen atom, [H]    110.9
C-C   vinyl radical, [CH]=C + CC(C)(C)c1[c]cncc1    110.4
C-H   C=Cc1cn[c]cc1C(C)(C)C + hydrogen atom, [H]    107.5
C-H   C=Cc1[c]nccc1C(C)(C)C + hydrogen atom, [H]    106.6
C-H   [CH2]C(C)(C)c1ccncc1C=C + hydrogen atom, [H]  102.3
C-H   C=[C]c1cnccc1C(C)(C)C + hydrogen atom, [H]    99.6
C-C   C=Cc1[c]ccnc1 + tert-butyl radical, C[C](C)C  93.4
C-C   C=Cc1cnccc1[C](C)C + methyl radical, [CH3]    75.0

CC1CCC(c2ccccc2)CC1

bond  radicals formed                                bond dissociation enthalpy (kcal/mol)
C-H   CC1CCC(c2cc[c]cc2)CC1 + hydrogen atom, [H]     112.8
C-H   CC1CCC(c2c[c]ccc2)CC1 + hydrogen atom, [H]     112.3
C-H   CC1CCC(c2[c]cccc2)CC1 + hydrogen atom, [H]     111.8
C-C   CC1CC[CH]CC1 + phenyl radical, [c]1ccccc1      102.0
C-H   [CH2]C1CCC(c2ccccc2)CC1 + hydrogen atom, [H]   101.7
C-H   CC1[CH]CC(c2ccccc2)CC1 + hydrogen atom, [H]    99.2
C-H   CC1C[CH]C(c2ccccc2)CC1 + hydrogen atom, [H]    98.9
C-H   C[C]1CCC(c2ccccc2)CC1 + hydrogen atom, [H]     97.3
C-C   methyl radical, [CH3] + [CH]1CCC(c2ccccc2)CC1  89.4
C-H   CC1CC[C](c2ccccc2)CC1 + hydrogen atom, [H]     88.6

CN(CN)C(=O)CC(F)F

bond  radicals formed                              bond dissociation enthalpy (kcal/mol)
C-F   CN(CN)C(=O)C[CH]F + fluorine atom, [F]       121.6
C-H   CN(CN)C(=O)C[C](F)F + hydrogen atom, [H]     102.9
N-H   CN(C[NH])C(=O)CC(F)F + hydrogen atom, [H]    101.7
C-H   CN(CN)C(=O)[CH]C(F)F + hydrogen atom, [H]    98.7
C-N   C[N]CN + O=[C]CC(F)F                         92.6
C-H   [CH2]N(CN)C(=O)CC(F)F + hydrogen atom, [H]   91.9
C-C   [CH2]C(=O)N(C)CN + F[CH]F                    91.9
C-H   CN([CH]N)C(=O)CC(F)F + hydrogen atom, [H]    90.9
C-N   methyl radical, [CH3] + NC[N]C(=O)CC(F)F     89.8
C-C   CN([C]=O)CN + [CH2]C(F)F                     87.0
C-N   C[N]C(=O)CC(F)F + [CH2]N                     86.4
C-N   [CH2]N(C)C(=O)CC(F)F + amino radical, [NH2]  81.2

N#CC=CCC(=O)O

bond  radicals formed                        bond dissociation enthalpy (kcal/mol)
C-C   [C]#N + [CH]=CCC(=O)O                  132.9
C-H   N#CC=[C]CC(=O)O + hydrogen atom, [H]   111.4
O-H   N#CC=CCC([O])=O + hydrogen atom, [H]   111.1
C-O   N#CC=CC[C]=O + hydroxyl radical, [OH]  109.8
C-H   N#C[C]=CCC(=O)O + hydrogen atom, [H]   107.9
C-C   [CH]=CC#N + [CH2]C(=O)O                100.0
C-H   N#CC=C[CH]C(=O)O + hydrogen atom, [H]  81.1
C-C   [CH2]C=CC#N + O=[C]O                   75.1